Relaxed molecules: calculated positions (Å); atoms in the order of the SMILES, hydrogens last

17
C5H10ClN
N -2.231 0.547 0.427
C -1.281 0.301 -0.651
C 0.117 0.825 -0.424
C 1.279 0.213 -1.155
C 1.153 0.043 0.339
C 0.880 -1.322 0.877
Cl 0.088 -1.246 2.490
H -2.355 1.542 0.560
H -1.865 0.181 1.297
H -1.249 -0.773 -0.838
H -1.680 0.750 -1.561
H 0.168 1.896 -0.275
H 2.063 0.851 -1.533
H 1.066 -0.656 -1.764
H 1.831 0.626 0.947
H 0.217 -1.895 0.237
H 1.799 -1.882 1.025

Bonds of each atom but hydrogen, with their lengths:
N1: C2 1.458, H8 1.011, H9 1.012
C2: N1 1.458, C3 1.510, H10 1.091, H11 1.090
C3: C2 1.510, C4 1.503, C5 1.506, H12 1.083
C4: C3 1.503, C5 1.509, H13 1.079, H14 1.082
C5: C3 1.506, C4 1.509, C6 1.492, H15 1.081
C6: C5 1.492, Cl7 1.799, H16 1.085, H17 1.086
Cl7: C6 1.799

SMILES: NC[C@@H]1C[C@@H]1CCl

31
C14H14O3
C 2.623 1.590 -1.637
C 1.861 1.064 -0.667
C 0.792 1.838 -0.063
C -0.078 1.545 0.927
C -1.093 2.574 1.337
C -2.505 2.120 1.070
O -2.834 1.252 0.303
O -3.395 2.847 1.770
C -0.175 0.298 1.741
O -0.988 0.280 2.649
C 0.677 -0.928 1.498
C 0.361 -1.669 0.218
C 1.287 -2.586 -0.284
C 1.020 -3.304 -1.442
C -0.181 -3.109 -2.118
C -1.106 -2.199 -1.625
C -0.840 -1.482 -0.461
H 2.465 2.601 -1.987
H 3.413 1.018 -2.100
H 2.038 0.046 -0.362
H 0.685 2.826 -0.501
H -1.017 2.807 2.398
H -0.942 3.501 0.782
H -4.268 2.511 1.531
H 0.498 -1.578 2.354
H 1.733 -0.650 1.516
H 2.224 -2.737 0.238
H 1.747 -4.011 -1.817
H -0.390 -3.664 -3.022
H -2.040 -2.038 -2.145
H -1.571 -0.770 -0.101

Bonds of each atom but hydrogen, with their lengths:
C1: C2 1.341, H18 1.081, H19 1.080
C2: C1 1.341, C3 1.451, H20 1.077
C3: C2 1.451, C4 1.350, H21 1.086
C4: C3 1.350, C5 1.502, C9 1.492
C5: C4 1.502, C6 1.507, H22 1.089, H23 1.091
C6: C5 1.507, O7 1.204, O8 1.346
O7: C6 1.204
O8: C6 1.346, H24 0.965
C9: C4 1.492, O10 1.219, C11 1.513
O10: C9 1.219
C11: C9 1.513, C12 1.512, H25 1.090, H26 1.092
C12: C11 1.512, C13 1.397, C17 1.392
C13: C12 1.397, C14 1.388, H27 1.083
C14: C13 1.388, C15 1.392, H28 1.081
C15: C14 1.392, C16 1.388, H29 1.081
C16: C15 1.388, C17 1.393, H30 1.081
C17: C12 1.392, C16 1.393, H31 1.082

Double bonds: C1=C2, C3=C4, C6=O7, C9=O10
Aromatic bonds: C12:C13, C12:C17, C13:C14, C14:C15, C15:C16, C16:C17

SMILES: C=C/C=C(/CC(=O)O)C(=O)Cc1ccccc1

27
C13H13F
F 5.527 -3.041 -0.503
C 4.335 -3.157 -1.215
C 3.178 -2.916 -0.315
C 2.283 -1.939 -0.527
C 1.134 -1.714 0.326
C 0.188 -0.765 0.147
C 0.119 0.152 -0.973
C -0.732 1.190 -1.100
C -1.693 1.688 -0.108
C -1.409 1.738 1.261
C -2.350 2.225 2.162
C -3.587 2.673 1.712
C -3.872 2.651 0.351
C -2.930 2.172 -0.549
H 4.360 -2.432 -2.027
H 4.319 -4.165 -1.631
H 3.072 -3.579 0.536
H 2.430 -1.283 -1.377
H 1.043 -2.370 1.183
H -0.606 -0.703 0.879
H 0.771 -0.046 -1.815
H -0.734 1.715 -2.048
H -0.438 1.424 1.616
H -2.112 2.260 3.216
H -4.317 3.051 2.415
H -4.826 3.011 -0.009
H -3.152 2.160 -1.608

Bonds of each atom but hydrogen, with their lengths:
F1: C2 1.393
C2: F1 1.393, C3 1.486, H15 1.089, H16 1.091
C3: C2 1.486, C4 1.342, H17 1.084
C4: C3 1.342, C5 1.449, H18 1.084
C5: C4 1.449, C6 1.352, H19 1.083
C6: C5 1.352, C7 1.449, H20 1.082
C7: C6 1.449, C8 1.348, H21 1.083
C8: C7 1.348, C9 1.468, H22 1.084
C9: C8 1.468, C10 1.399, C14 1.400
C10: C9 1.399, C11 1.391, H23 1.080
C11: C10 1.391, C12 1.390, H24 1.081
C12: C11 1.390, C13 1.391, H25 1.082
C13: C12 1.391, C14 1.388, H26 1.081
C14: C9 1.400, C13 1.388, H27 1.082

Double bonds: C3=C4, C5=C6, C7=C8
Aromatic bonds: C9:C10, C9:C14, C10:C11, C11:C12, C12:C13, C13:C14

SMILES: FC/C=C/C=C\C=C/c1ccccc1

22
C5H9NO6S
C 0.676 3.152 0.543
S -0.237 1.713 0.105
O -1.279 2.067 -0.817
O -0.577 1.001 1.311
C 0.960 0.686 -0.796
O 2.185 0.664 -0.143
C 0.302 -0.684 -0.980
C 0.233 -1.455 0.322
O 1.221 -1.621 1.005
C -1.101 -1.996 0.791
N -1.724 -2.868 -0.248
O -2.911 -3.107 -0.134
O -0.987 -3.302 -1.123
H 1.009 3.646 -0.366
H 1.512 2.861 1.169
H -0.023 3.784 1.086
H 1.081 1.173 -1.764
H 2.184 -0.095 0.461
H -0.681 -0.558 -1.430
H 0.914 -1.267 -1.667
H -1.794 -1.186 1.001
H -0.961 -2.613 1.674

Bonds of each atom but hydrogen, with their lengths:
C1: S2 1.760, H14 1.087, H15 1.084, H16 1.088
S2: C1 1.760, O3 1.436, O4 1.441, C5 1.816
O3: S2 1.436
O4: S2 1.441
C5: S2 1.816, O6 1.388, C7 1.531, H17 1.090
O6: C5 1.388, H18 0.970
C7: C5 1.531, C8 1.515, H19 1.088, H20 1.089
C8: C7 1.515, O9 1.213, C10 1.514
O9: C8 1.213
C10: C8 1.514, N11 1.493, H21 1.086, H22 1.086
N11: C10 1.493, O12 1.216, O13 1.224
O12: N11 1.216
O13: N11 1.224

Double bonds: S2=O3, S2=O4, C8=O9, N11=O12

SMILES: CS(=O)(=O)[C@@H](O)CC(=O)C[N+](=O)[O-]

23
C8H13NO
O -2.625 0.095 0.539
C -2.438 -1.239 0.965
C -2.252 -2.200 -0.180
C -1.180 -2.253 -0.987
C 0.003 -1.396 -0.905
N 0.005 -0.244 -0.353
C 1.246 0.487 -0.320
C 1.205 1.942 -0.831
C 2.140 2.329 0.337
C 1.680 1.040 1.055
H -1.764 0.339 0.162
H -3.325 -1.513 1.532
H -1.573 -1.312 1.634
H -3.048 -2.912 -0.366
H -1.148 -3.011 -1.760
H 0.917 -1.789 -1.361
H 2.062 -0.073 -0.792
H 0.206 2.350 -0.689
H 1.534 2.127 -1.851
H 1.959 3.276 0.836
H 3.187 2.271 0.046
H 2.408 0.466 1.623
H 0.798 1.222 1.665

Bonds of each atom but hydrogen, with their lengths:
O1: C2 1.413, H11 0.971
C2: O1 1.413, C3 1.506, H12 1.088, H13 1.096
C3: C2 1.506, C4 1.343, H14 1.084
C4: C3 1.343, C5 1.463, H15 1.083
C5: C4 1.463, N6 1.277, H16 1.094
N6: C5 1.277, C7 1.441
C7: N6 1.441, C8 1.543, C10 1.544, H17 1.096
C8: C7 1.543, C9 1.545, H18 1.088, H19 1.088
C9: C8 1.545, C10 1.546, H20 1.086, H21 1.088
C10: C7 1.544, C9 1.546, H22 1.087, H23 1.088

Double bonds: C3=C4, C5=N6

SMILES: OC/C=C\C=N\C1CCC1

22
C9H8F3NO
O 1.418 -2.581 -3.739
N 1.762 -2.957 -2.646
C 1.279 -2.098 -1.532
C 0.445 -0.898 -1.939
C 0.022 -0.119 -0.725
C 0.830 0.897 -0.215
C 0.462 1.596 0.926
C -0.729 1.282 1.570
C -1.117 2.008 2.822
F -2.444 2.101 2.956
F -0.624 3.250 2.854
F -0.661 1.383 3.919
C -1.546 0.271 1.078
C -1.168 -0.423 -0.063
H 2.183 -1.812 -0.990
H 0.734 -2.778 -0.873
H -0.428 -1.235 -2.497
H 1.024 -0.265 -2.611
H 1.751 1.151 -0.723
H 1.089 2.390 1.306
H -2.476 0.037 1.576
H -1.811 -1.201 -0.453

Bonds of each atom but hydrogen, with their lengths:
O1: N2 1.206
N2: O1 1.206, C3 1.487
C3: N2 1.487, C4 1.517, H15 1.092, H16 1.093
C4: C3 1.517, C5 1.503, H17 1.090, H18 1.090
C5: C4 1.503, C6 1.395, C14 1.395
C6: C5 1.395, C7 1.388, H19 1.082
C7: C6 1.388, C8 1.390, H20 1.081
C8: C7 1.390, C9 1.498, C13 1.390
C9: C8 1.498, F10 1.337, F11 1.337, F12 1.342
F10: C9 1.337
F11: C9 1.337
F12: C9 1.342
C13: C8 1.390, C14 1.388, H21 1.081
C14: C5 1.395, C13 1.388, H22 1.082

Double bond: O1=N2
Aromatic bonds: C5:C6, C5:C14, C6:C7, C7:C8, C8:C13, C13:C14

SMILES: O=NCCc1ccc(C(F)(F)F)cc1

13
C5H7F
C 0.722 -2.622 0.515
C 0.440 -1.492 -0.081
C 0.148 -0.365 -0.674
C -0.810 0.650 -0.112
C -0.142 1.984 0.133
F 0.320 2.501 -1.071
H 0.149 -3.516 0.311
H 1.537 -2.692 1.221
H 0.625 -0.126 -1.617
H -1.224 0.290 0.831
H -1.640 0.802 -0.804
H -0.842 2.707 0.550
H 0.717 1.881 0.795

Bonds of each atom but hydrogen, with their lengths:
C1: C2 1.308, H7 1.081, H8 1.081
C2: C1 1.308, C3 1.307
C3: C2 1.307, C4 1.505, H9 1.083
C4: C3 1.505, C5 1.512, H10 1.091, H11 1.091
C5: C4 1.512, F6 1.389, H12 1.089, H13 1.089
F6: C5 1.389

Double bonds: C1=C2, C2=C3

SMILES: C=C=CCCF

24
C7H13NO2S
C -2.616 0.728 0.055
C -2.251 -0.532 0.288
C -1.581 -1.417 -0.715
C -0.310 -2.069 -0.177
N 0.720 -1.121 0.205
C 1.458 -0.492 -0.729
O 1.325 -0.653 -1.932
C 2.546 0.426 -0.189
S 2.085 1.515 1.182
C 0.708 2.331 0.375
O 1.509 0.651 2.253
H -3.108 1.323 0.812
H -2.442 1.189 -0.908
H -2.448 -0.965 1.265
H -1.340 -0.853 -1.617
H -2.263 -2.222 -1.004
H 0.105 -2.727 -0.939
H -0.537 -2.669 0.704
H 0.823 -0.816 1.167
H 2.913 1.050 -1.001
H 3.371 -0.170 0.203
H 0.320 3.057 1.085
H 1.072 2.837 -0.518
H -0.058 1.597 0.135

Bonds of each atom but hydrogen, with their lengths:
C1: C2 1.332, H12 1.081, H13 1.082
C2: C1 1.332, C3 1.496, H14 1.087
C3: C2 1.496, C4 1.526, H15 1.091, H16 1.094
C4: C3 1.526, N5 1.451, H17 1.089, H18 1.090
N5: C4 1.451, C6 1.346, H19 1.014
C6: N5 1.346, O7 1.221, C8 1.523
O7: C6 1.221
C8: C6 1.523, S9 1.811, H20 1.088, H21 1.091
S9: C8 1.811, C10 1.793, O11 1.492
C10: S9 1.793, H22 1.087, H23 1.089, H24 1.088
O11: S9 1.492

Double bonds: C1=C2, C6=O7, S9=O11

SMILES: C=CCCNC(=O)C[S@@](C)=O